Heats of reaction, computed (isolated molecules, 298.15 K, from a machine-learned potential, ±0.7 kcal/mol)

| reaction | heat of reaction (kcal/mol) | ΔG (kcal/mol) |
| --- | --- | --- |
| NC(=O)C(=S)Cc1ccccc1 + methane (C) ⇌ ethylbenzene (CCc1ccccc1) + NC(=O)C=S | 9.0 | 6.0 |
| CC(=O)OCOC(=O)C[N+](=O)[O-] + chlorine (ClCl) ⇌ CC(=O)OCOC(=O)C(Cl)[N+](=O)[O-] + hydrogen chloride (Cl) | -20.3 | -19.4 |
| CCc1cccc(C(=O)OC[N+](=O)[O-])c1 + methane (C) ⇌ CCc1cccc(C)c1 + O=COC[N+](=O)[O-] | 11.5 | 8.0 |
| N#CC1CCC(Cl)NC1 + water (O) ⇌ NC(=O)C1CCC(Cl)NC1 | -18.3 | -6.6 |